Computed reaction enthalpies from bond strengths (gas phase, 298.15 K, bond dissociation enthalpies in kcal/mol, from a machine-learned potential, ±0.6 kcal/mol)

CC(=O)NN1CCOC(C(N)=O)C1 + O (water) -> NC(=O)O + CC(=O)NN1CCOCC1
Broken: C-C in CC(=O)NN1CCOC(C(N)=O)C1 87.4, O-H in O (water) 118.6
Formed: C-O in NC(=O)O 109.2, C-H in CC(=O)NN1CCOCC1 98.1
ΔH = 206.0 - 207.3 = -1.3 kcal/mol

CC(=N)OCc1ccc(F)cc1 + N (ammonia) -> CC(=N)OCN + Fc1ccccc1 (fluorobenzene)
Broken: C-C in CC(=N)OCc1ccc(F)cc1 102.4, N-H in N (ammonia) 107.2
Formed: C-N in CC(=N)OCN 91.9, C-H in Fc1ccccc1 (fluorobenzene) 113.7
ΔH = 209.6 - 205.6 = 4.0 kcal/mol

SCOc1cccc(C2CC2)c1 + C (methane) -> COCS + c1ccc(C2CC2)cc1 (cyclopropylbenzene)
Broken: O-C in SCOc1cccc(C2CC2)c1 99.5, C-H in C (methane) 104.7
Formed: O-C in COCS 83.9, C-H in c1ccc(C2CC2)cc1 (cyclopropylbenzene) 112.4
ΔH = 204.2 - 196.3 = 7.9 kcal/mol